## Computed bond dissociation enthalpies (gas phase, 298.15 K, machine-learned potential, ±1.9 kJ/mol)

### CCSCC(C)C

| bond | radicals formed | bond dissociation enthalpy (kJ/mol) |
| --- | --- | --- |
| C-S | ethyl radical ([CH2]C) + CC(C)C[S] | 303 |
| C-S | CC[S] + [CH2]C(C)C | 308 |
| C-C | [CH2]SCC + isopropyl radical (C[CH]C) | 335 |
| C-C | methyl radical ([CH3]) + [CH2]SCC(C)C | 341 |
| C-C | C[CH]CSCC + methyl radical ([CH3]) | 364 |
| C-H | C[CH]SCC(C)C + hydrogen atom ([H]) | 386 |
| C-H | CCS[CH]C(C)C + hydrogen atom ([H]) | 389 |
| C-H | CCSC[C](C)C + hydrogen atom ([H]) | 399 |
| C-H | [CH2]CSCC(C)C + hydrogen atom ([H]) | 420 |
| C-H | [CH2]C(C)CSCC + hydrogen atom ([H]) | 425 |

### C#CCNS(=O)(=O)CC#C

| bond | radicals formed | bond dissociation enthalpy (kJ/mol) |
| --- | --- | --- |
| C-S | C#CCN[S](=O)=O + C#C[CH2] | 258 |
| N-S | C#CC[NH] + C#CC[S](=O)=O | 319 |
| C-N | C#C[CH2] + C#CCS([NH])(=O)=O | 323 |
| C-H | C#C[CH]NS(=O)(=O)CC#C + hydrogen atom ([H]) | 354 |
| C-H | C#C[CH]S(=O)(=O)NCC#C + hydrogen atom ([H]) | 383 |
| N-H | C#CC[N]S(=O)(=O)CC#C + hydrogen atom ([H]) | 434 |
| C-C | [C]#C + C#CCS(=O)(=O)N[CH2] | 502 |
| C-C | C#CCNS([CH2])(=O)=O + [C]#C | 524 |
| C-H | [C]#CCNS(=O)(=O)CC#C + hydrogen atom ([H]) | 559 |
| C-H | [C]#CCS(=O)(=O)NCC#C + hydrogen atom ([H]) | 560 |

### CC=CC(F)(F)F

| bond | radicals formed | bond dissociation enthalpy (kJ/mol) |
| --- | --- | --- |
| C-H | [CH2]C=CC(F)(F)F + hydrogen atom ([H]) | 370 |
| C-C | methyl radical ([CH3]) + [CH]=CC(F)(F)F | 436 |
| C-H | C[C]=CC(F)(F)F + hydrogen atom ([H]) | 458 |
| C-C | [CH]=CC + F[C](F)F | 462 |
| C-H | CC=[C]C(F)(F)F + hydrogen atom ([H]) | 476 |
| C-F | CC=C[C](F)F + fluorine atom ([F]) | 490 |

### FC(F)(F)c1ccccc1S

| bond | radicals formed | bond dissociation enthalpy (kJ/mol) |
| --- | --- | --- |
| S-H | FC(F)(F)c1ccccc1[S] + hydrogen atom ([H]) | 345 |
| C-S | FC(F)(F)c1[c]cccc1 + sulfanyl radical ([SH]) | 363 |
| C-C | F[C](F)F + Sc1[c]cccc1 | 454 |
| C-H | FC(F)(F)c1cc[c]cc1S + hydrogen atom ([H]) | 473 |
| C-H | FC(F)(F)c1[c]cccc1S + hydrogen atom ([H]) | 475 |
| C-H | FC(F)(F)c1ccc[c]c1S + hydrogen atom ([H]) | 476 |
| C-H | FC(F)(F)c1c[c]ccc1S + hydrogen atom ([H]) | 477 |
| C-F | fluorine atom ([F]) + F[C](F)c1ccccc1S | 500 |

### C1N=NNC1C1CO1

| bond | radicals formed | bond dissociation enthalpy (kJ/mol) |
| --- | --- | --- |
| C-H | [CH]1N=NNC1C1CO1 + hydrogen atom ([H]) | 352 |
| C-C | [CH]1CN=NN1 + [CH]1CO1 | 371 |
| C-H | C1N=NN[C]1C1CO1 + hydrogen atom ([H]) | 379 |
| N-H | C1N=N[N]C1C1CO1 + hydrogen atom ([H]) | 398 |
| C-H | C1O[C]1C1CN=NN1 + hydrogen atom ([H]) | 431 |
| C-H | [CH]1OC1C1CN=NN1 + hydrogen atom ([H]) | 437 |

### N#CCOC(=O)CS

| bond | radicals formed | bond dissociation enthalpy (kJ/mol) |
| --- | --- | --- |
| C-S | [CH2]C(=O)OCC#N + sulfanyl radical ([SH]) | 287 |
| C-O | [CH2]C#N + [O]C(=O)CS | 319 |
| C-H | N#CCOC(=O)[CH]S + hydrogen atom ([H]) | 350 |
| C-C | N#CCO[C]=O + [CH2]S | 364 |
| S-H | N#CCOC(=O)C[S] + hydrogen atom ([H]) | 367 |
| C-H | N#C[CH]OC(=O)CS + hydrogen atom ([H]) | 379 |
| C-O | N#CC[O] + O=[C]CS | 414 |
| C-C | [C]#N + [CH2]OC(=O)CS | 477 |